Isomers, computed (gas phase, 298.15 K)

**C17H28N4OS (±0.04 eV)**

isomer	enthalpy above the lowest of these (eV)
C[C@H](C[C@@H]1N[C@H](C=O)C[C@H]2[C@@H]1SC[C@H]2C(C)(C)C)n1cncn1	0.000
C=CN(O)[C@H]1[C@@H](SC)[C@H]2CCCN[C@]21/N=C/[C@]12CCNC[C@H]1C2	4.524

**C7H8F3NO3 (±0.01 eV)**

isomer	enthalpy above the lowest of these (eV)
C=C[C@H](OC/C=C/C(F)(F)F)[N+](=O)[O-]	0.000
C=C[C@H](OC/C=C\C(F)(F)F)[N+](=O)[O-]	0.117

**C5H9NO2S (±0.018 eV)**

isomer	enthalpy above the lowest of these (eV)
N[C@H]1CS[C@H](C(=O)O)C1	0.000
O=CN1CC[C@H](S)OC1	0.779
COC(=O)CN[C@H]1CS1	1.249